Geometry (calculated, isolated molecules, Å, at the energy minimum):

15
C5H6FNO2
H 1.05 0.20 -1.54
H -1.07 -0.60 -2.26
C 1.70 1.21 0.82
H 1.39 -0.86 0.90
C -1.92 -0.97 -0.31
O 1.93 1.42 2.13
C 0.33 -0.10 -0.80
C -0.86 -0.54 -1.21
H -0.01 0.08 1.34
C 0.80 0.02 0.62
O 2.17 1.89 -0.04
F -3.18 -1.57 -2.01
N -3.06 -1.47 -0.61
H 2.53 2.18 2.19
H -1.80 -0.89 0.77

Structure: O=C(O)C/C=C\C=N/F

15
C5H6FNO2
H 2.54 0.79 -0.17
C 0.54 0.48 -0.70
H 0.60 1.22 -1.50
C 1.69 -0.70 1.13
H -3.80 0.84 -0.71
F 2.66 -1.78 2.76
O -1.84 1.85 -1.31
N 2.81 -0.82 1.74
H -0.89 -1.00 -1.27
C -1.93 0.76 -0.83
C 1.63 0.25 0.04
H -0.94 -0.63 0.43
O -3.11 0.20 -0.49
C -0.79 -0.19 -0.55
H 0.84 -1.29 1.44

Structure: O=C(O)C/C=C\C=N\F

15
C5H4FN3O2
H -0.80 0.59 -1.55
H -2.93 1.33 -0.45
N 1.24 -0.53 -0.06
H 1.82 -0.90 0.67
C -2.13 0.88 0.13
O 1.19 -0.10 -2.32
O 2.98 -1.04 -1.33
H 3.29 -1.00 -2.24
F -1.54 0.08 3.40
C -0.96 0.49 -0.49
N -2.36 0.76 1.44
C -1.36 0.22 2.10
C 1.74 -0.51 -1.34
N -0.19 -0.21 1.66
C 0.00 -0.07 0.35

Structure: O=C(O)Nc1ccnc(F)n1

29
C10H17NO
H -1.87 3.56 0.22
H -0.96 0.07 -0.70
C -1.22 -1.28 0.93
C -0.21 2.29 0.49
H 1.61 2.71 2.50
H -1.89 2.50 1.73
C 0.79 -2.58 -3.22
H -0.74 -2.03 1.55
C -0.37 -0.66 -0.14
H 0.28 -2.45 -4.17
C -2.48 -0.93 1.18
H 2.37 1.11 2.43
H 1.50 0.34 -0.40
C 0.86 0.03 0.44
N 0.03 -1.70 -1.08
H -3.04 -1.38 1.97
C 0.46 -1.40 -2.33
C 1.82 1.86 1.85
H -0.14 -2.66 -0.84
H 0.28 2.61 -0.43
C 0.53 1.26 1.29
H 0.51 -3.54 -2.78
H 1.43 -0.69 1.04
H -2.97 -0.17 0.58
H 2.47 2.20 1.04
C -1.38 2.81 0.83
H 1.86 -2.58 -3.41
H -0.11 0.95 2.13
O 0.58 -0.25 -2.72

Structure: C=C[C@H](C)C[C@H](C=C)NC(C)=O

29
C10H17NO
H 0.40 -1.49 -1.28
H 0.40 2.86 0.61
C -0.22 -0.60 -1.39
H -2.56 -1.75 -2.18
O 3.27 -0.22 -0.61
C 3.05 -0.15 1.77
C -1.50 -0.76 -0.57
C -1.71 -0.25 1.88
H -1.77 -2.85 -1.05
C -2.33 -1.91 -1.13
H -3.26 -2.03 -0.58
C 2.56 0.03 0.35
H 1.47 0.64 -1.78
C 0.65 0.62 -1.06
H -0.76 3.78 -0.50
H 2.30 0.11 2.52
H -1.51 -0.50 2.92
C -1.23 -1.00 0.89
H 3.93 0.46 1.92
H 3.33 -1.20 1.90
H -0.63 -1.87 1.12
H -0.71 1.98 -2.11
N 1.30 0.51 0.23
H 0.72 0.55 1.05
H -0.50 -0.54 -2.45
C -0.17 2.90 -0.31
C -0.13 1.90 -1.19
H -2.31 0.62 1.69
H -2.08 0.16 -0.65

Structure: C=C[C@H](C)C[C@@H](C=C)NC(C)=O

26
C9H14O2S
C -0.99 -0.23 -0.50
H -2.00 0.18 -0.50
H 1.37 -2.64 1.50
H 0.92 1.89 -0.15
H 0.62 2.10 1.56
H -0.58 -3.58 0.31
H -1.29 4.47 -0.20
C 0.50 -1.99 1.42
C -0.26 0.31 0.75
H -1.73 -2.16 -1.24
H 1.66 -0.55 0.33
H 1.42 -0.14 2.02
C 1.20 -0.45 -2.32
C -1.08 -1.72 -0.49
C 0.93 -0.56 1.14
C -0.42 -2.51 0.36
C -0.96 2.71 0.33
H 1.99 0.06 -1.77
C 0.17 1.76 0.62
S -0.40 0.37 -2.12
H -0.00 -2.05 2.39
H 1.43 -0.41 -3.38
O -0.51 3.92 -0.05
H -1.00 0.25 1.56
O -2.14 2.46 0.43
H 1.13 -1.49 -2.01

Structure: CS[C@H]1C=CCC[C@H]1CC(=O)O